## Conformers (computed, isolated molecules, atoms numbered as in the SMILES, hydrogens last, machine-learned potential, ±0.1 kcal/mol)

### C=CCS/C=C/C(C)C

conformer: shape | ΔE (kcal/mol)
1: C1-C2-C3-S4 -115°; C2-C3-S4-C5 64°; C3-S4-C5-C6 144°; C5-C6-C7-C8 126° | 0.00
2: C1-C2-C3-S4 -116°; C2-C3-S4-C5 65°; C3-S4-C5-C6 -142°; C5-C6-C7-C8 -121° | 0.01
3: C1-C2-C3-S4 -115°; C2-C3-S4-C5 65°; C3-S4-C5-C6 -142°; C5-C6-C7-C8 -124° | 0.25
4: C1-C2-C3-S4 -117°; C2-C3-S4-C5 65°; C3-S4-C5-C6 -174°; C5-C6-C7-C8 0° | 0.54

### C=CCS/C=C/C(F)(F)F

1: C1-C2-C3-S4 -116°; C2-C3-S4-C5 62°; C3-S4-C5-C6 166°; C5-C6-C7-F8 123° | 0.00
2: C1-C2-C3-S4 2°; C2-C3-S4-C5 70°; C3-S4-C5-C6 -180°; C5-C6-C7-F8 -122° | 1.25
3: C1-C2-C3-S4 -119°; C2-C3-S4-C5 -73°; C3-S4-C5-C6 161°; C5-C6-C7-F8 124° | 1.47

### C=CCS/C=C\C(F)(F)F

1: C1-C2-C3-S4 -119°; C2-C3-S4-C5 65°; C3-S4-C5-C6 -180°; C5-C6-C7-F8 120° | 0.00
2: C1-C2-C3-S4 -2°; C2-C3-S4-C5 -71°; C3-S4-C5-C6 178°; C5-C6-C7-F8 4° | 1.13
3: C1-C2-C3-S4 -118°; C2-C3-S4-C5 -73°; C3-S4-C5-C6 172°; C5-C6-C7-F8 -110° | 1.62
4: C1-C2-C3-S4 -113°; C2-C3-S4-C5 -166°; C3-S4-C5-C6 -178°; C5-C6-C7-F8 -2° | 1.67
5: C1-C2-C3-S4 -113°; C2-C3-S4-C5 -169°; C3-S4-C5-C6 -175°; C5-C6-C7-F8 -127° | 1.68

### C=CCS/C=C/[C@H]1CO1

1: C1-C2-C3-S4 -116°; C2-C3-S4-C5 64°; C3-S4-C5-C6 155°; C5-C6-C7-C8 -66° | 0.00
2: C1-C2-C3-S4 115°; C2-C3-S4-C5 -65°; C3-S4-C5-C6 154°; C5-C6-C7-C8 -68° | 0.26
3: C1-C2-C3-S4 116°; C2-C3-S4-C5 -65°; C3-S4-C5-C6 -168°; C5-C6-C7-C8 -73° | 0.34
4: C1-C2-C3-S4 -3°; C2-C3-S4-C5 -72°; C3-S4-C5-C6 -167°; C5-C6-C7-C8 -69° | 1.60
5: C1-C2-C3-S4 -115°; C2-C3-S4-C5 64°; C3-S4-C5-C6 151°; C5-C6-C7-C8 39° | 1.65

### C=CCS/C=C\[C@H]1CO1

1: C1-C2-C3-S4 -116°; C2-C3-S4-C5 65°; C3-S4-C5-C6 151°; C5-C6-C7-C8 143° | 0.00
2: C1-C2-C3-S4 118°; C2-C3-S4-C5 -63°; C3-S4-C5-C6 179°; C5-C6-C7-C8 144° | 0.57
3: C1-C2-C3-S4 -119°; C2-C3-S4-C5 -74°; C3-S4-C5-C6 150°; C5-C6-C7-C8 141° | 1.16
4: C1-C2-C3-S4 -2°; C2-C3-S4-C5 -71°; C3-S4-C5-C6 155°; C5-C6-C7-C8 141° | 1.19

### C=CCS/C=C/C=O

1: C1-C2-C3-S4 -118°; C2-C3-S4-C5 62°; C3-S4-C5-C6 175°; C5-C6-C7-O8 -179° | 0.00
2: C1-C2-C3-S4 -2°; C2-C3-S4-C5 -70°; C3-S4-C5-C6 -180°; C5-C6-C7-O8 -180° | 1.17
3: C1-C2-C3-S4 -115°; C2-C3-S4-C5 64°; C3-S4-C5-C6 -178°; C5-C6-C7-O8 2° | 1.43
4: C1-C2-C3-S4 -120°; C2-C3-S4-C5 -75°; C3-S4-C5-C6 172°; C5-C6-C7-O8 -179° | 1.55